## Proton affinities (computed, gas phase, 298.15 K, machine-learned potential, ±0.5 kcal/mol)

### CC(N)CCCO

ion formed: atom; proton affinity (kcal/mol)
- CC([NH3+])CCCO: N; 233.0

### C#Cc1nccc(F)n1

- C#Cc1nc(F)cc[nH+]1: N; 210.0
- C#Cc1nccc(F)[nH+]1: N; 203.5

### O=CCNCC(=O)O

- O=CC[NH2+]CC(=O)O: N; 218.1
- O=CCNCC(O)=[OH+]: O; 209.6

### C=CSC(C=C)CO

- C=C[SH+]C(C=C)CO: S; 203.7
- C=CSC(C=C)C[OH2+]: O; 194.6

### CNCc1nc[nH]n1

- C[NH2+]Cc1nc[nH]n1: N; 229.2
- CNCc1n[nH]c[nH+]1: N; 223.2
- CNCc1nc[nH][nH+]1: N; 214.1

### ClC1CCN(Br)C1

- ClC1CC[NH+](Br)C1: N; 212.7

### CC#CC(C)=CN

- CC#CC(C)=C[NH3+]: N; 215.0

### C=CC(C)(C)CCO

- C=CC(C)(C)CC[OH2+]: O; 200.1

### N#CN1CCOC(N)C1

- N#CN1CCOC([NH3+])C1: N; 206.4
- [NH+]#CN1CCOC(N)C1: N; 205.3
- N#C[NH+]1CCOC(N)C1: N; 193.8

### OCCC1(O)CCO1

- OCCC1(O)CC[OH+]1: O; 211.3
- OCCC1([OH2+])CCO1: O; 205.4
- OC1(CC[OH2+])CCO1: O; 205.2

### SCOCS

- SC[OH+]CS: O; 186.4
- SCOC[SH2+]: S; 185.6